# Conformers, computed (gas phase, atoms numbered as in the SMILES, hydrogens last, ±0.1 kcal/mol)

## c1ccc(CCCCCCc2ccccc2)cc1

conformer	shape	relative energy (kcal/mol)
1	C3-C4-C5-C6 109°; C4-C5-C6-C7 -54°; C5-C6-C7-C8 -59°; C6-C7-C8-C9 176°; C7-C8-C9-C10 -168°	0.00
2	C3-C4-C5-C6 -104°; C4-C5-C6-C7 64°; C5-C6-C7-C8 -170°; C6-C7-C8-C9 174°; C7-C8-C9-C10 -59°	0.00
3	C3-C4-C5-C6 -108°; C4-C5-C6-C7 61°; C5-C6-C7-C8 64°; C6-C7-C8-C9 175°; C7-C8-C9-C10 -180°	1.79
4	C3-C4-C5-C6 -61°; C4-C5-C6-C7 -81°; C5-C6-C7-C8 64°; C6-C7-C8-C9 61°; C7-C8-C9-C10 180°	1.87
5	C3-C4-C5-C6 -87°; C4-C5-C6-C7 -176°; C5-C6-C7-C8 -65°; C6-C7-C8-C9 -177°; C7-C8-C9-C10 -180°	2.16

## ONc1ccccc1C#Cn1nnc2cc(C(F)F)ccc21

conformer	shape	relative energy (kcal/mol)
1	H23-O1-N2-C3 123°; O1-N2-C3-C4 -27°; C15-C16-C17-F18 13°	0.00
2	H23-O1-N2-C3 -122°; O1-N2-C3-C4 27°; C15-C16-C17-F18 -136°	0.02
3	H23-O1-N2-C3 123°; O1-N2-C3-C4 -27°; C15-C16-C17-F18 -138°	0.06
4	H23-O1-N2-C3 -124°; O1-N2-C3-C4 26°; C15-C16-C17-F18 135°	0.14
5	H23-O1-N2-C3 124°; O1-N2-C3-C4 -29°; C15-C16-C17-F18 -128°	0.17

## O=[N+]([O-])[C@H](O)c1ccc2cn[nH]c2c1O

conformer	shape	relative energy (kcal/mol)
1	O1-N2-C4-O5 50°; N2-C4-O5-H17 -89°; N2-C4-C6-C7 -109°; C13-C14-O15-H22 142°; hydrogen bond O15-H···O1 1.81 Å	0.00
2	O1-N2-C4-O5 170°; N2-C4-O5-H17 28°; N2-C4-C6-C7 -89°; C13-C14-O15-H22 -167°; hydrogen bond O5-H···O3 1.97 Å; hydrogen bond O15-H···O5 1.86 Å	0.23

## CO[C@H](C)CS

conformer	shape	relative energy (kcal/mol)
1	C1-O2-C3-C4 -81°; O2-C3-C5-S6 -65°; C3-C5-S6-H16 57°	0.00
2	C1-O2-C3-C4 -67°; O2-C3-C5-S6 64°; C3-C5-S6-H16 -59°	0.75
3	C1-O2-C3-C4 -157°; O2-C3-C5-S6 -171°; C3-C5-S6-H16 -73°	1.02
4	C1-O2-C3-C4 -85°; O2-C3-C5-S6 -67°; C3-C5-S6-H16 -81°	1.82
5	C1-O2-C3-C4 62°; O2-C3-C5-S6 -56°; C3-C5-S6-H16 40°	2.02

## CP(C)C(=N)CN

conformer	shape	relative energy (kcal/mol)
1	C1-P2-C4-N5 -9°; P2-C4-C6-N7 -173°; C4-C6-N7-H17 83°; hydrogen bond N5-H···N7 2.21 Å	0.00
2	C1-P2-C4-N5 -99°; P2-C4-C6-N7 -175°; C4-C6-N7-H17 -53°	1.12
3	C1-P2-C4-N5 -87°; P2-C4-C6-N7 -69°; C4-C6-N7-H17 -68°	1.86
4	C1-P2-C4-N5 50°; P2-C4-C6-N7 180°; C4-C6-N7-H17 -60°	2.01
5	C1-P2-C4-N5 -25°; P2-C4-C6-N7 -100°; C4-C6-N7-H17 -56°	2.59

## CC(=O)C1CNCNC1

conformer	shape	relative energy (kcal/mol)
1	C1-C2-C4-C5 89°; C2 on C4 axial	0.00
2	C1-C2-C4-C5 170°; C2 on C4 axial	0.13
3	C1-C2-C4-C5 -65°; C2 on C4 equatorial	1.36
4	C1-C2-C4-C5 -85°; C2 on C4 equatorial	2.55
5	C1-C2-C4-C5 -31°; C2 on C4 axial	3.06